Electron affinities of radicals (computed, isolated molecules, 298.15 K, ±2 kJ/mol)

{"radical": "C=CC1CCCC(C[NH])C1", "anion": "C=CC1CCCC(C[NH-])C1", "electron_affinity_kj_per_mol": 79.9}